**Calculated bond dissociation enthalpy by substituent (gas phase, 298.15 K, ±2 kJ/mol)**

| substituent | molecule | product | bond dissociation enthalpy (kJ/mol) |
| --- | --- | --- | --- |
| hydroxymethyl | COc1cccc(CO)c1 | COc1[c]ccc(CO)c1 + [H] | 473.3 |
| nitro | COc1cccc([N+](=O)[O-])c1 | COc1[c]ccc([N+](=O)[O-])c1 + [H] | 476.2 |
| chloro | COc1cccc(Cl)c1 | COc1[c]ccc(Cl)c1 + [H] | 474.6 |
| dimethylamino | COc1cccc(N(C)C)c1 | COc1[c]ccc(N(C)C)c1 + [H] | 475.4 |
| ethyl | CCc1cccc(OC)c1 | CCc1cc[c]c(OC)c1 + [H] | 472.0 |
| trifluoromethyl | COc1cccc(C(F)(F)F)c1 | COc1[c]ccc(C(F)(F)F)c1 + [H] | 474.1 |
| fluoromethyl | COc1cccc(CF)c1 | COc1[c]ccc(CF)c1 + [H] | 473.5 |
| dimethylphosphino | COc1cccc(P(C)C)c1 | COc1[c]ccc(P(C)C)c1 + [H] | 471.4 |
| amino | COc1cccc(N)c1 | COc1[c]ccc(N)c1 + [H] | 475.2 |
| methoxycarbonyl | COC(=O)c1cccc(OC)c1 | COC(=O)c1cc[c]c(OC)c1 + [H] | 474.2 |
| methoxy | COc1cccc(OC)c1 | COc1[c]ccc(OC)c1 + [H] | 475.3 |
| cyano | COc1cccc(C#N)c1 | COc1[c]ccc(C#N)c1 + [H] | 474.1 |
| cyclopropyl | COc1cccc(C2CC2)c1 | COc1[c]ccc(C2CC2)c1 + [H] | 472.5 |
| H | COc1ccccc1 (anisole) | COc1[c]cccc1 + [H] | 470.7 |

| substituent | molecule | product | bond dissociation enthalpy (kJ/mol) |
| --- | --- | --- | --- |
| methoxymethyl | COCC(N)(C#N)Cc1ccc(N)cc1 | COCC(N)(C#N)[CH]c1ccc(N)cc1 + [H] | 383.6 |
| propynyl | CC#CC(N)(C#N)Cc1ccc(N)cc1 | CC#CC(N)(C#N)[CH]c1ccc(N)cc1 + [H] | 383.1 |
| formyl | N#CC(N)(C=O)Cc1ccc(N)cc1 | N#CC(N)([CH]c1ccc(N)cc1)C=O + [H] | 372.8 |
| carboxy | N#CC(N)(Cc1ccc(N)cc1)C(=O)O | N#CC(N)([CH]c1ccc(N)cc1)C(=O)O + [H] | 383.9 |
| fluoro | N#CC(N)(F)Cc1ccc(N)cc1 | N#CC(N)(F)[CH]c1ccc(N)cc1 + [H] | 377.9 |
| H | N#CC(N)Cc1ccc(N)cc1 | N#CC(N)[CH]c1ccc(N)cc1 + [H] | 380.6 |

| substituent | molecule | product | bond dissociation enthalpy (kJ/mol) |
| --- | --- | --- | --- |
| methoxycarbonyl | C#Cc1ccc(C(=O)OC)s1 | C#Cc1c[c]c(C(=O)OC)s1 + [H] | 489.9 |
| hydroxy | C#Cc1ccc(O)s1 | C#Cc1c[c]c(O)s1 + [H] | 488.0 |
| aminomethyl | C#Cc1ccc(CN)s1 | C#Cc1c[c]c(CN)s1 + [H] | 482.5 |
| nitro | C#Cc1ccc([N+](=O)[O-])s1 | C#Cc1c[c]c([N+](=O)[O-])s1 + [H] | 496.6 |
| trifluoromethyl | C#Cc1ccc(C(F)(F)F)s1 | C#Cc1c[c]c(C(F)(F)F)s1 + [H] | 490.6 |
| cyclopropyl | C#Cc1ccc(C2CC2)s1 | C#Cc1c[c]c(C2CC2)s1 + [H] | 483.1 |
| dimethylamino | C#Cc1ccc(N(C)C)s1 | C#Cc1c[c]c(N(C)C)s1 + [H] | 484.6 |
| methylthio | C#Cc1ccc(SC)s1 | C#Cc1c[c]c(SC)s1 + [H] | 486.6 |
| methyl | C#Cc1ccc(C)s1 | C#Cc1c[c]c(C)s1 + [H] | 483.5 |
| methoxy | C#Cc1ccc(OC)s1 | C#Cc1c[c]c(OC)s1 + [H] | 487.1 |
| phenyl | C#Cc1ccc(-c2ccccc2)s1 | C#Cc1c[c]c(-c2ccccc2)s1 + [H] | 482.3 |
| acetyl | C#Cc1ccc(C(C)=O)s1 | C#Cc1c[c]c(C(C)=O)s1 + [H] | 482.9 |
| hydroxymethyl | C#Cc1ccc(CO)s1 | C#Cc1c[c]c(CO)s1 + [H] | 483.9 |
| ethyl | C#Cc1ccc(CC)s1 | C#Cc1c[c]c(CC)s1 + [H] | 483.3 |
| tert-butyl | C#Cc1ccc(C(C)(C)C)s1 | C#Cc1c[c]c(C(C)(C)C)s1 + [H] | 480.9 |
| acetoxy | C#Cc1ccc(OC(C)=O)s1 | C#Cc1c[c]c(OC(C)=O)s1 + [H] | 486.9 |
| carboxy | C#Cc1ccc(C(=O)O)s1 | C#Cc1c[c]c(C(=O)O)s1 + [H] | 489.6 |
| chloro | C#Cc1ccc(Cl)s1 | C#Cc1c[c]c(Cl)s1 + [H] | 491.1 |
| cyano | C#Cc1ccc(C#N)s1 | C#Cc1c[c]c(C#N)s1 + [H] | 491.0 |
| fluoro | C#Cc1ccc(F)s1 | C#Cc1c[c]c(F)s1 + [H] | 494.0 |